## Conformers (calculated, gas phase, atoms numbered as in the SMILES, hydrogens last, ±0.4 kJ/mol)

### C/N=C\CC(F)F

| conformer | shape | energy above the lowest (kJ/mol) |
| --- | --- | --- |
| 1 | N2-C3-C4-C5 -104°; C3-C4-C5-F6 67° | 0.00 |
| 2 | N2-C3-C4-C5 -108°; C3-C4-C5-F6 -179° | 0.31 |
| 3 | N2-C3-C4-C5 -138°; C3-C4-C5-F6 -59° | 1.56 |

### C/N=C\CC=O

| conformer | shape | energy above the lowest (kJ/mol) |
| --- | --- | --- |
| 1 | N2-C3-C4-C5 -180°; C3-C4-C5-O6 -2° | 0.00 |
| 2 | N2-C3-C4-C5 -86°; C3-C4-C5-O6 117° | 0.94 |
| 3 | N2-C3-C4-C5 97°; C3-C4-C5-O6 114° | 2.18 |

### C/N=C/CCC#N

| conformer | shape | energy above the lowest (kJ/mol) |
| --- | --- | --- |
| 1 | N2-C3-C4-C5 0°; C3-C4-C5-C6 -180° | 0.00 |
| 2 | N2-C3-C4-C5 -10°; C3-C4-C5-C6 -69° | 2.86 |
| 3 | N2-C3-C4-C5 113°; C3-C4-C5-C6 177° | 8.01 |
| 4 | N2-C3-C4-C5 126°; C3-C4-C5-C6 -61° | 9.45 |

### C/N=C\CCC#N

| conformer | shape | energy above the lowest (kJ/mol) |
| --- | --- | --- |
| 1 | N2-C3-C4-C5 -114°; C3-C4-C5-C6 -174° | 0.00 |
| 2 | N2-C3-C4-C5 -111°; C3-C4-C5-C6 67° | 0.15 |
| 3 | N2-C3-C4-C5 -121°; C3-C4-C5-C6 -61° | 1.55 |

### C/N=C\CCC(=O)O

| conformer | shape | energy above the lowest (kJ/mol) |
| --- | --- | --- |
| 1 | N2-C3-C4-C5 124°; C3-C4-C5-C6 -73°; C4-C5-C6-O7 -19°; C5-C6-O8-H17 178° | 0.00 |
| 2 | N2-C3-C4-C5 -84°; C3-C4-C5-C6 -65°; C4-C5-C6-O7 -9°; C5-C6-O8-H17 179° | 1.64 |
| 3 | N2-C3-C4-C5 -114°; C3-C4-C5-C6 -174°; C4-C5-C6-O7 6°; C5-C6-O8-H17 -179° | 2.36 |
| 4 | N2-C3-C4-C5 -89°; C3-C4-C5-C6 -180°; C4-C5-C6-O7 -102°; C5-C6-O8-H17 -177° | 5.50 |
| 5 | N2-C3-C4-C5 -91°; C3-C4-C5-C6 -177°; C4-C5-C6-O7 97°; C5-C6-O8-H17 177° | 5.56 |

### C/N=C/CCC(C)=O

| conformer | shape | energy above the lowest (kJ/mol) |
| --- | --- | --- |
| 1 | N2-C3-C4-C5 0°; C3-C4-C5-C6 -67°; C4-C5-C6-C7 149° | 0.00 |
| 2 | N2-C3-C4-C5 0°; C3-C4-C5-C6 179°; C4-C5-C6-C7 175° | 4.96 |
| 3 | N2-C3-C4-C5 -98°; C3-C4-C5-C6 -67°; C4-C5-C6-C7 174° | 8.54 |
| 4 | N2-C3-C4-C5 -113°; C3-C4-C5-C6 -174°; C4-C5-C6-C7 -171° | 10.30 |